Tautomers (calculated, gas phase, 298.15 K, ±0.6 kcal/mol):

| tautomer A | tautomer B | ΔH (A to B) (kcal/mol) | ΔG (A to B) (kcal/mol) |
| --- | --- | --- | --- |
| C=Cc1ncccc1S | C=CC1=NC=CCC1=S | 27.5 | 27.4 |
| CC(=O)Nc1cccnc1-c1ccccc1 | C=C(O)Nc1cccnc1-c1ccccc1 | 24.2 | 25.0 |
| CC(=O)Nc1cccnc1-c1ccccc1 | CC(O)=Nc1cccnc1-c1ccccc1 | 9.3 | 10.2 |
| CC(=O)Nc1cccnc1C | C=C1NC=CC=C1NC(C)=O | 21.9 | 21.8 |
| CC(=O)Nc1cccnc1C | C=C(O)Nc1cccnc1C | 24.2 | 24.7 |
| CC(=O)Nc1cccnc1C | CC(O)=Nc1cccnc1C | 9.7 | 9.8 |
| CC(=O)Nc1cccnc1C | C=C1NC=CC=C1N=C(C)O | 31.7 | 32.0 |
| CC(=O)Nc1cccnc1C(=O)O | C=C(O)Nc1cccnc1C(=O)O | 25.8 | 26.4 |
| CC(=O)Nc1cccnc1C(=O)O | CC(=O)N=C1C=CC=NC1C(=O)O | 44.8 | 44.2 |
| CC(=O)Nc1cccnc1C(=O)O | CC(=O)N=C1CC=CN=C1C(=O)O | 43.7 | 43.3 |
| CC(=O)Nc1cccnc1C1CC1 | C=C(O)Nc1cccnc1C1CC1 | 24.2 | 24.7 |
| CC(=O)Nc1cccnc1C1CC1 | CC(O)=Nc1cccnc1C1CC1 | 8.6 | 9.1 |
| CC(=O)Nc1cccnc1C=O | C=C(O)N=C1C=CC=NC1C=O | 58.1 | 58.4 |
| CC(=O)Nc1cccnc1C=O | C=C(O)Nc1cccnc1C=O | 25.3 | 26.0 |
| CC(=O)Nc1cccnc1C=O | CC(=O)N=C1CC=CN=C1C=O | 42.0 | 41.6 |
| CC(=O)Nc1cccnc1Cc1ccccc1 | CC(O)=NC1=CC=CNC1=Cc1ccccc1 | 28.4 | 28.5 |
| CC(=O)Nc1cccnc1Cc1ccccc1 | CC(O)=Nc1cccnc1Cc1ccccc1 | 8.4 | 9.3 |
| CC(=O)Nc1cccnc1Cc1ccccc1 | CC(=O)NC1=CC=CNC1=Cc1ccccc1 | 19.1 | 18.8 |
| CC(=O)Nc1cccnc1Cc1ccccc1 | C=C(O)NC1=CC=CNC1=Cc1ccccc1 | 42.7 | 43.3 |
| CC(=O)Nc1cccnc1N(C)C | CC(O)=Nc1cccnc1N(C)C | 8.2 | 9.6 |
| CC(=O)Nc1cccnc1N(C)C | C=C(O)Nc1cccnc1N(C)C | 24.0 | 25.4 |
| CC(=O)Nc1cccnc1NC(C)=O | CC(O)=Nc1cccnc1N=C(C)O | 13.4 | 15.0 |
| CC(=O)Nc1cccnc1NC(C)=O | C=C(O)Nc1ccc[nH]c1=NC(C)=O | 28.1 | 29.0 |
| CC(=O)Nc1cccnc1NC(C)=O | C=C(O)N=c1[nH]cccc1NC(C)=O | 28.3 | 29.0 |
| CC(=O)Nc1cccnc1NC(C)=O | CC(=O)N=c1[nH]cccc1N=C(C)O | 12.8 | 14.0 |
| CC(=O)Nc1ncccc1-c1ccccc1 | CC(=O)N=c1[nH]cccc1-c1ccccc1 | 4.8 | 5.0 |
| CC(=O)Nc1ncccc1-c1ccccc1 | C=C(O)N=c1[nH]cccc1-c1ccccc1 | 30.5 | 31.2 |
| CC(=O)Nc1ncccc1-c1ccccc1 | C=C(O)Nc1ncccc1-c1ccccc1 | 16.6 | 17.2 |
| CC(=O)Nc1ncccc1-c1ccccc1 | CC(O)=Nc1ncccc1-c1ccccc1 | 3.0 | 3.6 |
| CC(=O)Nc1ncccc1Br | CC(=O)N=c1[nH]cccc1Br | 6.7 | 6.6 |
| CC(=O)Nc1ncccc1Br | C=C(O)Nc1ncccc1Br | 17.2 | 17.6 |
| CC(=O)Nc1ncccc1Br | CC(O)=Nc1ncccc1Br | 4.3 | 4.5 |
| CC(=O)Nc1ncccc1Br | C=C(O)N=c1[nH]cccc1Br | 31.4 | 31.7 |
| CC(=O)Nc1ncccc1C#N | CC(O)=Nc1ncccc1C#N | 3.5 | 3.7 |
| CC(=O)Nc1ncccc1C#N | C=C(O)Nc1ncccc1C#N | 16.9 | 17.4 |
| CC(=O)Nc1ncccc1C#N | C=C(O)N=c1[nH]cccc1C#N | 30.8 | 31.2 |
| CC(=O)Nc1ncccc1C#N | CC(=O)N=c1[nH]cccc1C#N | 6.3 | 6.3 |